**Bonds broken and formed (calculated, isolated molecules, 298.15 K, bond dissociation enthalpies in kJ/mol, machine-learned potential, ±2 kJ/mol)**

COC(=O)c1cnco1 + O → Oc1cnco1 + COC=O
Broken: C-C in COC(=O)c1cnco1 477.4, O-H in O 496.4
Formed: C-O in Oc1cnco1 493.6, C-H in COC=O 415.9
ΔH = 973.8 - 909.5 = 64.3 kJ/mol